# Calculated dissociation curves (gas phase, molecules kept rigid in the shapes that they have in contact, zero with the same shapes far apart, from a machine-learned potential, ±0.004 eV)

## C[SiH2]S(C)(=O)=O and CC, S···C

distance (Å)	interaction energy (eV)
3.75	-0.053
3.95	-0.093
4.15	-0.102
4.35	-0.096
4.55	-0.084
4.85	-0.064
5.15	-0.047
5.65	-0.027
6.15	-0.016
7.15	-0.006
8.15	-0.003
10.15	-0.001

## Br and OO, Br···O

distance (Å)	interaction energy (eV)
2.91	-0.048
3.11	-0.161
3.31	-0.186
3.51	-0.172
3.71	-0.144
4.01	-0.101
4.31	-0.067
4.81	-0.032
5.31	-0.014
6.31	-0.002
7.31	0.001
9.31	0.001

## C=C[C@@H](S)C=O and Cc1ccccc1, C···C

distance (Å)	interaction energy (eV)
2.72	-0.155
2.92	-0.272
3.12	-0.299
3.32	-0.283
3.52	-0.251
3.82	-0.196
4.12	-0.149
4.62	-0.093
5.12	-0.059
6.12	-0.026
7.12	-0.014
9.12	-0.005

## C=C(C)P(C)C and OC=O, P···H

distance (Å)	interaction energy (eV)
1.89	-0.198
2.09	-0.377
2.29	-0.419
2.49	-0.396
2.69	-0.348
2.99	-0.268
3.29	-0.200
3.79	-0.120
4.29	-0.072
5.29	-0.029
6.29	-0.011
8.29	-0.003

## O=CC[SiH2]O and C#N, O···H

distance (Å)	interaction energy (eV)
1.64	-0.076
1.84	-0.194
2.04	-0.219
2.24	-0.205
2.44	-0.178
2.74	-0.136
3.04	-0.102
3.54	-0.065
4.04	-0.043
5.04	-0.021
6.04	-0.011
8.04	-0.005

## F and c1ccc2[nH]ccc2c1, H···C

distance (Å)	interaction energy (eV)
1.88	-0.126
2.08	-0.215
2.28	-0.235
2.48	-0.223
2.68	-0.200
2.98	-0.160
3.28	-0.126
3.78	-0.086
4.28	-0.061
5.28	-0.033
6.28	-0.019
8.28	-0.008